Electron affinities of radicals (calculated, gas phase, 298.15 K, from a machine-learned potential, ±2 kJ/mol)

radical: anion, electron affinity (kJ/mol)
[O]c1cnccc1Cc1ccccc1: [O-]c1cnccc1Cc1ccccc1, 259